Geometry (calculated, isolated molecules, Å, at the energy minimum)

52
C19H29NO3
C -0.105 2.244 2.610
H 0.346 2.824 -0.548
C -0.170 -1.426 -0.989
H 0.556 -2.039 -0.452
H 4.174 0.170 -1.969
H -4.202 -2.294 -1.222
C -3.325 -1.681 -1.026
N 2.153 -0.582 -4.347
H 1.615 3.045 -2.564
H -1.205 -3.284 -1.396
C 0.712 1.890 -0.979
C -0.880 1.430 1.578
C 1.116 0.926 0.132
C -0.952 -0.556 0.004
H -1.754 1.007 2.076
C 1.884 2.210 -1.915
H -2.221 -0.693 -2.626
O 3.289 -0.769 -3.568
H -2.537 -0.733 1.474
H -0.471 -2.532 -2.802
H -1.199 -0.927 3.273
C 1.569 0.480 -3.860
C -1.909 -1.395 0.857
H 0.652 0.820 -4.315
H 2.743 2.536 -1.323
C -0.487 -1.503 2.670
C 2.276 1.040 -2.757
C -0.042 0.305 0.937
H 1.715 0.117 -0.290
H -0.006 -2.229 3.324
H 1.782 1.462 0.810
H 0.722 2.777 2.134
H 0.400 -0.763 -1.639
O -1.192 -2.253 1.700
C -2.372 -1.705 -2.242
H -1.567 0.149 -0.566
C 0.564 -0.594 2.042
C -1.028 -2.329 -1.885
H -1.268 2.079 0.790
H -2.835 -2.277 -3.047
C 3.333 0.201 -2.640
H 1.296 -1.254 1.566
H -0.410 0.923 4.270
C 0.432 1.338 3.712
O -2.747 -2.250 0.135
H -3.676 -0.666 -0.814
H 2.205 0.631 2.729
H 1.023 1.913 4.427
C 1.283 0.209 3.134
H -0.108 1.478 -1.572
H 1.588 -0.475 3.930
H -0.759 3.006 3.037
SMILES: c1nocc1CCC[C@]12CCCC[C@H]1CO[C@@H]1OCCCC[C@@H]12

52
C19H29NO3
H 0.265 -3.606 1.035
H 0.950 3.833 -1.081
H -3.427 -0.886 2.131
H 0.169 -0.516 -2.554
H 2.303 1.158 2.225
C 0.480 1.687 0.090
H -0.276 -2.419 -1.115
H -0.240 2.470 -0.159
H -0.638 -1.814 1.986
H 2.584 2.040 -2.920
H 1.222 -4.197 -0.307
H 0.426 1.326 -3.900
H 3.128 -2.789 0.374
H -2.303 -2.618 0.610
C 0.340 -0.875 0.284
C -3.402 -0.809 1.043
H 3.039 -1.444 2.442
C 2.109 -1.732 1.944
C -0.880 -1.090 1.207
H 1.720 0.058 -1.976
H 1.392 -1.959 2.738
C 0.608 -2.149 -0.534
H 1.561 3.394 -3.379
H -0.454 2.083 -2.594
C 1.599 -0.557 1.114
H -1.018 0.454 -0.740
H 2.709 3.678 -1.159
C 1.657 2.563 -2.675
H -2.106 -1.349 -0.573
O 1.771 2.124 -0.281
H -1.072 -0.146 1.716
C 1.359 0.649 2.017
C -2.932 1.722 1.291
H 1.405 -1.954 -1.254
C -3.740 1.167 -0.638
O -2.993 2.816 0.512
C -3.392 0.628 0.634
C 0.656 0.303 -2.024
C -2.165 -1.541 0.501
C 0.492 1.591 -2.844
H 2.644 -3.812 1.717
H -2.522 1.873 2.274
C 0.066 0.371 -0.614
O 0.425 1.584 1.480
H 2.382 -0.293 0.394
H -4.310 -1.284 0.669
N -3.512 2.451 -0.726
H 0.927 0.329 2.967
H -4.151 0.655 -1.494
C 1.052 -3.327 0.329
C 2.324 -2.976 1.092
C 1.772 3.135 -1.276
SMILES: c1nocc1CCC[C@]12CCCC[C@@H]1CO[C@H]1OCCCC[C@H]12

52
C19H29NO3
H 3.581 -1.248 0.452
C 0.218 0.534 -1.022
H -2.273 -0.885 0.604
C 2.480 1.226 0.965
O 0.215 -3.737 -0.428
H 0.153 -5.407 0.694
C 0.253 2.235 1.564
H -1.951 -4.974 1.785
H -1.460 0.995 1.136
H 2.668 -0.813 -0.995
H -1.903 -2.622 2.319
H 0.177 2.787 0.625
H -1.931 -2.039 -0.674
H -1.169 0.541 -2.664
C -0.105 4.310 -1.754
H 1.757 -0.534 1.888
O 0.609 4.901 -2.727
C -1.703 -1.782 0.363
H -2.120 -4.660 0.064
H 0.393 -3.939 1.633
H -1.931 0.168 -1.149
H -0.652 2.500 -4.363
C -0.413 0.866 1.414
C -0.203 -1.508 0.535
H -0.056 4.778 -0.786
C -1.655 2.262 -1.500
C -1.180 0.807 -1.605
H 1.806 1.692 2.946
H 2.181 3.112 1.985
C -0.371 3.199 -3.591
C 0.650 -2.424 -0.350
C 2.576 -1.137 0.049
H -0.412 0.365 2.388
H 2.542 1.706 -0.015
H -1.735 2.568 -0.457
H 0.744 -0.131 -1.704
C -0.761 3.219 -2.220
C 0.309 -0.043 0.409
C -2.189 -2.894 1.298
H -0.284 2.820 2.313
H -2.662 2.328 -1.919
H -3.280 -2.922 1.281
N 0.433 4.181 -3.902
H 0.629 -2.077 -1.389
C 1.726 2.122 1.944
O 1.990 -2.429 0.106
H 0.042 -1.780 1.568
H 0.783 1.467 -1.061
C 1.789 -0.129 0.868
H 3.508 1.083 1.304
C -0.157 -4.368 0.793
C -1.661 -4.289 0.984
SMILES: c1nocc1CCC[C@]12CCCC[C@@H]1CO[C@H]1OCCCC[C@@H]12

17
C5H7FO3S
H -0.017 -0.762 3.832
O 0.778 0.340 2.291
H 0.670 -0.431 -3.088
O 0.040 2.152 -2.239
H 1.335 0.389 4.208
C -0.094 -0.227 1.415
S -0.989 1.096 -2.331
F 1.827 -1.348 3.356
H -1.523 -0.751 -0.781
C -0.895 0.129 -0.850
H 0.473 1.439 0.061
H -0.990 -1.062 -3.369
C -0.340 -0.190 -3.411
C 0.927 -0.334 3.510
C -0.130 0.546 0.156
O -0.738 -1.212 1.654
H -0.333 0.226 -4.415
SMILES: C[S@](=O)/C=C/C(=O)OCF

17
C5H7FO3S
C -0.301 0.430 -1.679
O -2.423 -0.645 -2.695
H -0.217 0.667 -2.734
O -0.310 -0.200 1.127
F 1.982 0.391 3.105
H -0.196 -2.276 -2.224
O 1.066 1.572 1.420
H 0.076 0.972 3.119
C -0.773 -2.172 -1.308
H 1.247 1.713 -1.052
C 1.048 1.337 2.802
C 0.487 1.001 -0.764
C 0.350 0.696 0.668
H 1.333 2.271 3.272
S -1.714 -0.637 -1.396
H -1.512 -2.966 -1.237
H -0.142 -2.154 -0.424
SMILES: C[S@](=O)/C=C\C(=O)OCF

20
C5H11NO3
H -2.415 0.043 2.470
H 1.273 2.425 -1.929
C -1.948 -1.745 1.348
C 1.400 1.540 -1.312
H -2.222 -2.432 2.147
C 1.843 0.368 -2.168
O 2.569 -0.617 -1.472
H 2.138 -0.726 -0.614
H -2.791 -1.663 0.663
C -1.579 -0.387 1.920
H 2.135 1.738 -0.533
N -1.196 0.572 0.900
H -1.895 1.117 0.430
H 2.506 0.750 -2.945
H -0.743 -0.482 2.608
H 0.960 -0.052 -2.662
H -1.101 -2.166 0.809
C 0.025 0.526 0.332
O 0.100 1.368 -0.714
O 0.940 -0.176 0.722
SMILES: CCNC(=O)OCCO